Calculated vibrations (gas phase, harmonic)

**CN(/C=C/c1ccc(C#N)cc1)CCO, C12H14N2O**

Harmonic vibrations (cm^-1): 16, 35, 63, 80, 88, 144, 154, 191, 220, 251, 266, 294, 324, 338, 382, 406, 445, 477, 496, 516, 552, 555, 563, 658, 733, 746, 806, 823, 841, 859, 882, 892, 956, 967, 976, 984, 1035, 1084, 1085, 1120, 1134, 1149, 1196, 1204, 1228, 1234, 1255, 1263, 1313, 1332, 1346, 1385, 1390, 1398, 1413, 1434, 1446, 1465, 1483, 1495, 1508, 1527, 1549, 1600, 1652, 1686, 2274, 2987, 3016, 3044, 3083, 3099, 3106, 3135, 3176, 3180, 3184, 3193, 3206, 3209, 3813
Zero-point energy: 628.6 kJ/mol
Entropy at 298.15 K (vibrations below 60 cm^-1 counted as 60): 509.8 J/(mol K)
Rotational constants (GHz): 1.674, 0.220, 0.208

**CN(/C=C\c1ccc(C#N)cc1)CCO, C12H14N2O**

Harmonic vibrations (cm^-1): 31, 35, 41, 77, 102, 142, 150, 168, 208, 237, 266, 289, 298, 380, 396, 414, 444, 461, 514, 541, 553, 568, 652, 672, 720, 729, 758, 813, 847, 855, 889, 900, 948, 958, 979, 992, 1037, 1076, 1097, 1114, 1127, 1149, 1185, 1196, 1220, 1229, 1241, 1261, 1284, 1316, 1338, 1373, 1378, 1414, 1435, 1442, 1456, 1475, 1489, 1499, 1516, 1527, 1546, 1595, 1654, 1682, 2277, 2994, 3011, 3026, 3088, 3102, 3111, 3126, 3158, 3183, 3185, 3189, 3207, 3208, 3799
Zero-point energy: 628.3 kJ/mol
Entropy at 298.15 K (vibrations below 60 cm^-1 counted as 60): 509.9 J/(mol K)
Rotational constants (GHz): 1.322, 0.269, 0.241

**CN(/C=C\c1ccc(C#N)cc1)COC(F)(F)F, C12H11F3N2O**

Harmonic vibrations (cm^-1): 23, 33, 40, 51, 64, 84, 137, 147, 157, 209, 242, 261, 272, 296, 351, 401, 414, 438, 459, 471, 509, 536, 553, 570, 594, 637, 653, 674, 689, 719, 744, 786, 815, 829, 854, 863, 912, 954, 982, 999, 1008, 1039, 1067, 1092, 1127, 1153, 1188, 1194, 1209, 1223, 1228, 1245, 1296, 1308, 1318, 1336, 1342, 1434, 1439, 1452, 1461, 1475, 1494, 1510, 1528, 1548, 1596, 1656, 1700, 2278, 3035, 3096, 3102, 3142, 3159, 3163, 3178, 3186, 3200, 3209, 3215
Zero-point energy: 568.5 kJ/mol
Entropy at 298.15 K (vibrations below 60 cm^-1 counted as 60): 548.4 J/(mol K)
Rotational constants (GHz): 0.901, 0.192, 0.177